**Conformers of C[Si](C)(CNN)[C@](Cl)(Nc1nnc[nH]1)[C@H](Cl)C(=O)OCO (calculated, gas phase, atoms numbered as in the SMILES, hydrogens last, ±0.004 eV)**

| conformer | shape | ΔE (eV) |
| --- | --- | --- |
| 1 | C1-Si2-C4-N5 172°; Si2-C4-N5-N6 179°; C4-N5-N6-H31 83°; C1-Si2-C7-Cl8 -43°; Si2-C7-N9-C10 177°; hydrogen bond O21-H···O18 2.23 Å | 0.000 |
| 2 | C1-Si2-C4-N5 -105°; Si2-C4-N5-N6 72°; C4-N5-N6-H31 29°; C1-Si2-C7-Cl8 164°; Si2-C7-N9-C10 -84°; hydrogen bond O21-H···N12 1.99 Å | 0.143 |
| 3 | C1-Si2-C4-N5 -56°; Si2-C4-N5-N6 83°; C4-N5-N6-H31 -164°; C1-Si2-C7-Cl8 -167°; Si2-C7-N9-C10 168°; hydrogen bond O21-H···O18 2.21 Å | 0.171 |
| 4 | C1-Si2-C4-N5 -41°; Si2-C4-N5-N6 93°; C4-N5-N6-H31 -85°; C1-Si2-C7-Cl8 50°; Si2-C7-N9-C10 175°; hydrogen bond O21-H···O18 2.24 Å | 0.186 |
| 5 | C1-Si2-C4-N5 -174°; Si2-C4-N5-N6 174°; C4-N5-N6-H31 84°; C1-Si2-C7-Cl8 -168°; Si2-C7-N9-C10 -55°; hydrogen bond N14-H···O18 1.91 Å | 0.198 |